## Tautomers (calculated, gas phase, 298.15 K, machine-learned potential, ±0.5 kcal/mol)

| tautomer A | tautomer B | ΔH (A to B) (kcal/mol) | ΔG (A to B) (kcal/mol) |
| --- | --- | --- | --- |
| C#CCN(C)C(=O)CBr | C#CCN(C)C(O)=CBr | 19.4 | 20.3 |
| C#CCN(C)C(=O)CC | C#CCN(C)C(O)=CC | 23.2 | 23.7 |
| C#CCN(C)C(=O)CC(=O)OC | C#CCN(C)C(O)=CC(=O)OC | 4.6 | 5.9 |
| C#CCN(C)C(=O)CC(=O)OC | C#CCN(C)C(=O)C=C(O)OC | 7.6 | 8.6 |
| C#CCN(C)C(=O)CC=C | C#CCN(C)C(O)=CC=C | 17.2 | 17.8 |
| C#CCN(C)C(=O)CCN | C#CCN(C)C(O)=CCN | 19.2 | 20.1 |
| C#CCN(C)C(=O)CCO | C#CCN(C)C(O)=CCO | 21.3 | 21.9 |
| C#CCN(C)C(=O)CN | C#CCN(C)C(O)=CN | 21.6 | 22.7 |
| C#CCN(C)C(=O)CN | C#CCN(C)C(O)C=N | 19.6 | 21.0 |
| C#CCN(C)C(=O)CN(C)C | C#CCN(C)C(O)=CN(C)C | 18.3 | 19.0 |
| C#CCN(C)C(=O)CO | C#CCN(C)C(O)=CO | 24.1 | 24.5 |
| C#CCN(C)C(=O)CO | C#CCN(C)C(O)C=O | 17.3 | 17.7 |
| C#CCN(C)C(=O)COC | C#CCN(C)C(O)=COC | 20.6 | 21.2 |
| C#CCN(C)C(=O)COC(C)=O | C#CCN(C)C(O)=COC(C)=O | 21.7 | 22.7 |
| C#CCN(C)C(=O)COC(C)=O | C#CCN(C)C(O)=COC(=C)O | 48.0 | 49.3 |
| C#CCN(C)C(=O)COC(C)=O | C#CCN(C)C(=O)COC(=C)O | 25.6 | 26.6 |
| C#CCN(C)C(=O)CS | C#CCN(C)C(O)C=S | 25.9 | 26.9 |
| C#CCN(C)C(=O)CS | C#CCN(C)C(O)=CS | 16.3 | 17.5 |